## Geometry, computed (gas phase, Å, at the energy minimum)

17
C6H10O
H -0.429 1.621 1.781
H 2.635 -0.274 -0.754
H 1.972 -1.909 -0.584
C -1.605 0.778 0.118
C -0.195 0.442 -0.448
C 0.528 -0.456 -1.428
H -2.044 1.730 -0.162
O 1.418 -0.541 0.885
H -1.503 0.318 2.372
C -0.918 0.681 1.532
C 1.744 -0.847 -0.504
H -2.328 -0.023 -0.024
H -0.057 -1.339 -1.682
H 0.378 1.369 -0.354
H -0.500 -1.265 0.775
C 0.031 -0.303 0.822
H 0.873 0.017 -2.345
SMILES: C1C[C@H]2CC[C@@H]2O1